## Calculated vibrations of C[Si](C)(C)C1=C[C@H]1c1ccncc1, C11H15NSi (isolated molecules, harmonic)

Harmonic vibrations (cm^-1): 18, 29, 47, 95, 128, 148, 163, 168, 172, 193, 204, 208, 248, 330, 385, 388, 423, 477, 576, 605, 644, 677, 681, 707, 710, 723, 759, 773, 778, 830, 834, 860, 868, 869, 884, 896, 977, 980, 1003, 1007, 1038, 1085, 1105, 1137, 1234, 1245, 1270, 1290, 1291, 1298, 1336, 1390, 1448, 1456, 1458, 1460, 1468, 1469, 1477, 1529, 1606, 1645, 1747, 3028, 3030, 3030, 3098, 3111, 3112, 3114, 3116, 3118, 3119, 3165, 3167, 3185, 3191, 3267
Zero-point energy: 596.9 kJ/mol
Entropy at 298.15 K (vibrations below 60 cm^-1 counted as 60): 510.9 J/(mol K)
Rotational constants (GHz): 1.386, 0.379, 0.367